Deprotonation enthalpies of CCCC(=O)N(C)CNC(C)=O, calculated (isolated molecules, 298.15 K, ±2 kJ/mol)

ion formed: atom | deprotonation enthalpy (kJ/mol)
CCCC(=O)N(C)C[N-]C(C)=O: N | 1468
CC[CH-]C(=O)N(C)CNC(C)=O: C | 1529
[CH2-]C(=O)NCN(C)C(=O)CCC: C | 1548